Computed vibrations (isolated molecules, harmonic):

OCC/C(=N/OC(F)(F)F)[C@]12CNCO[C@H]1[C@@H](OC(F)(F)F)C2, C11H14F6N2O4:

Frequencies (harmonic, cm-1): 22, 30, 36, 44, 47, 65, 76, 87, 112, 133, 154, 178, 179, 203, 218, 241, 244, 305, 330, 351, 391, 400, 434, 446, 455, 472, 479, 491, 524, 536, 560, 598, 619, 624, 632, 642, 683, 694, 697, 738, 782, 817, 847, 878, 878, 889, 917, 937, 956, 962, 973, 987, 1013, 1040, 1061, 1073, 1096, 1107, 1144, 1169, 1176, 1194, 1204, 1216, 1222, 1236, 1241, 1246, 1261, 1263, 1279, 1281, 1299, 1303, 1316, 1332, 1367, 1372, 1392, 1403, 1405, 1418, 1428, 1434, 1455, 1478, 1493, 1510, 1515, 1524, 1696, 3026, 3033, 3053, 3076, 3078, 3080, 3083, 3104, 3108, 3118, 3144, 3154, 3532, 3807
Zero-point energy: 718 kJ/mol
Entropy at 298.15 K (vibrations below 60 cm^-1 counted as 60): 636.6 J/(mol K)
Rotational constants (GHz): 0.430, 0.148, 0.126

OCC/C(=N/OC(F)(F)F)[C@]12CNCO[C@@H]1[C@@H](OC(F)(F)F)C2, C11H14F6N2O4:

Frequencies (harmonic, cm-1): 19, 24, 39, 50, 56, 69, 76, 91, 119, 131, 165, 172, 185, 208, 228, 242, 255, 303, 314, 323, 366, 382, 423, 439, 442, 455, 475, 490, 514, 539, 554, 594, 622, 626, 634, 640, 664, 695, 698, 704, 739, 783, 854, 877, 886, 905, 921, 935, 953, 962, 972, 982, 1018, 1057, 1075, 1088, 1104, 1106, 1134, 1167, 1172, 1183, 1194, 1201, 1219, 1233, 1240, 1242, 1262, 1267, 1285, 1292, 1299, 1303, 1312, 1319, 1333, 1354, 1358, 1392, 1405, 1430, 1453, 1474, 1490, 1494, 1497, 1509, 1517, 1527, 1672, 2954, 3028, 3030, 3053, 3058, 3087, 3089, 3130, 3141, 3154, 3155, 3178, 3546, 3860
Zero-point energy: 717 kJ/mol
Entropy at 298.15 K (vibrations below 60 cm^-1 counted as 60): 636.7 J/(mol K)
Rotational constants (GHz): 0.334, 0.167, 0.146

CC/C=C/C=C/CF, C7H11F:

Frequencies (harmonic, cm-1): 45, 89, 95, 115, 183, 222, 275, 327, 333, 467, 522, 528, 782, 810, 874, 919, 965, 982, 1016, 1028, 1040, 1096, 1124, 1141, 1202, 1244, 1270, 1298, 1320, 1331, 1340, 1376, 1414, 1416, 1490, 1506, 1513, 1515, 1679, 1719, 3029, 3040, 3054, 3077, 3109, 3116, 3123, 3128, 3138, 3147, 3164
Zero-point energy: 429 kJ/mol
Entropy at 298.15 K (vibrations below 60 cm^-1 counted as 60): 402.4 J/(mol K)
Rotational constants (GHz): 8.613, 0.543, 0.534